Distorted molecules: calculated positions (Å) and forces (eV/Å, ±0.009); atoms in the order of the SMILES, hydrogens last

**CC(=O)COO**

Energy above the relaxed shape: 0.973 eV

C1: at (0.007, -0.468, -1.710); force (-1.331, 6.280, -0.166)
C2: at (0.353, 0.160, -0.352); force (-2.127, -0.729, -2.065)
O3: at (1.326, 0.772, -0.113); force (3.236, 1.548, 0.092)
C4: at (-0.667, 0.035, 0.675); force (-3.115, 4.235, 1.128)
O5: at (-0.376, 0.768, 1.886); force (-1.405, -0.078, -1.817)
O6: at (0.727, 0.121, 2.404); force (1.007, -1.173, 1.721)
H7: at (-0.198, -1.408, -1.531); force (-1.226, -4.943, 0.332)
H8: at (-0.918, 0.109, -2.177); force (1.604, -1.360, 1.219)
H9: at (0.777, -0.295, -2.398); force (1.283, -0.117, -0.776)
H10: at (-0.893, -0.924, 0.898); force (-0.555, -3.293, 0.826)
H11: at (-1.682, 0.523, 0.380); force (1.717, -0.767, -0.051)
H12: at (1.415, 0.516, 1.885); force (0.910, 0.398, -0.445)

**FC(F)(F)/C=C\c1ccc(C(F)(F)F)cc1**

Energy above the relaxed shape: 0.298 eV

F1: at (-2.079, 1.717, -3.761); force (0.015, 0.003, 0.013)
C2: at (-1.238, 1.496, -2.744); force (-0.009, 0.006, -0.020)
F3: at (-1.978, 1.340, -1.646); force (-0.008, -0.005, 0.009)
F4: at (-0.523, 2.623, -2.581); force (-0.002, -0.003, -0.003)
C5: at (-0.372, 0.316, -3.054); force (-0.009, 0.020, -0.004)
C6: at (0.240, -0.489, -2.180); force (0.017, -0.086, 0.020)
C7: at (0.285, -0.417, -0.711); force (0.010, -0.009, 0.297)
C8: at (0.388, 0.788, -0.013); force (-0.014, -0.016, -0.001)
C9: at (0.437, 0.795, 1.375); force (-0.016, -0.288, -0.108)
C10: at (0.386, -0.403, 2.075); force (-0.083, -1.740, 0.000)
C11: at (0.466, -0.413, 3.573); force (0.028, 0.184, 0.022)
F12: at (-0.356, -1.324, 4.104); force (-0.011, -0.031, 0.016)
F13: at (0.149, 0.770, 4.103); force (-0.008, 0.045, 0.066)
F14: at (1.702, -0.715, 3.999); force (0.003, -0.011, -0.001)
C15: at (0.304, -1.688, 1.438); force (0.212, 6.127, -3.672)
C16: at (0.269, -1.616, 0.009); force (0.000, -0.899, 1.540)
H17: at (-0.283, 0.120, -4.112); force (0.008, -0.001, 0.003)
H18: at (0.769, -1.333, -2.608); force (-0.007, 0.012, 0.005)
H19: at (0.439, 1.722, -0.550); force (0.003, 0.014, -0.009)
H20: at (0.511, 1.731, 1.908); force (0.000, -0.042, 0.033)
H21: at (0.273, -2.542, 1.944); force (-0.125, -3.323, 1.951)
H22: at (0.211, -2.556, -0.523); force (-0.001, 0.040, -0.159)

**C/C=C/OP(=O)(O)O**

Energy above the relaxed shape: 0.526 eV

C1: at (1.067, 1.865, 1.958); force (0.003, -0.004, 0.002)
C2: at (0.263, 0.686, 1.514); force (-0.007, -0.029, -0.032)
C3: at (0.399, 0.145, 0.312); force (0.094, 0.147, 0.082)
O4: at (-0.342, -0.980, -0.038); force (0.031, -0.073, -0.224)
P5: at (-0.641, -1.261, -1.560); force (4.218, 0.971, -3.528)
O6: at (0.562, -0.982, -2.579); force (-4.662, -1.078, 3.937)
O7: at (-1.186, -2.737, -1.511); force (0.124, 0.127, -0.081)
O8: at (-1.953, -0.424, -1.809); force (0.177, -0.049, -0.029)
H9: at (1.674, 1.618, 2.830); force (-0.008, -0.002, -0.008)
H10: at (1.732, 2.207, 1.168); force (0.002, -0.001, 0.002)
H11: at (0.417, 2.693, 2.240); force (0.000, 0.002, 0.000)
H12: at (-0.454, 0.252, 2.198); force (-0.010, -0.004, 0.010)
H13: at (1.088, 0.488, -0.448); force (0.001, -0.015, -0.033)
H14: at (-0.483, -3.379, -1.638); force (0.029, -0.020, -0.026)
H15: at (-2.033, -0.164, -2.730); force (0.009, 0.029, -0.073)

**C=COC/C=C/CO**

Energy above the relaxed shape: 0.823 eV

C1: at (2.525, -0.997, -2.231); force (0.871, -1.433, -0.219)
C2: at (2.029, 0.214, -2.121); force (-3.026, -2.465, 2.817)
O3: at (0.946, 0.630, -1.392); force (-0.650, -1.902, 0.853)
C4: at (0.295, -0.484, -0.638); force (1.572, 1.045, 0.420)
C5: at (-0.872, 0.126, 0.110); force (0.684, -0.311, -3.556)
C6: at (-1.048, -0.082, 1.371); force (0.193, -0.128, 3.181)
C7: at (-2.190, 0.473, 2.155); force (-0.672, 0.794, -1.671)
O8: at (-1.757, 1.432, 3.074); force (-1.723, -2.485, 2.496)
H9: at (2.121, -1.892, -1.726); force (0.469, 0.749, -0.463)
H10: at (3.419, -1.064, -2.868); force (-0.560, -0.316, 0.394)
H11: at (2.335, 1.012, -2.581); force (2.291, 4.015, -2.716)
H12: at (1.102, -0.919, 0.084); force (-1.541, 0.613, -1.193)
H13: at (-0.014, -1.244, -1.377); force (0.082, 0.260, 0.381)
H14: at (-1.602, 0.652, -0.542); force (0.460, -0.332, 0.709)
H15: at (-0.263, -0.558, 2.013); force (-0.701, 0.244, -0.819)
H16: at (-2.703, -0.306, 2.650); force (-0.225, -0.802, 1.148)
H17: at (-3.001, 0.878, 1.495); force (0.821, -0.022, 0.083)
H18: at (-1.321, 2.106, 2.662); force (1.656, 2.476, -1.846)

**CP(C)CC(=O)OCc1ccco1**

Energy above the relaxed shape: 0.492 eV

C1: at (-1.343, 0.006, -1.550); force (0.469, 1.171, 1.393)
P2: at (-1.475, -1.803, -1.398); force (-0.521, -0.435, -0.051)
C3: at (0.247, -2.282, -1.726); force (0.347, 0.361, 0.384)
C4: at (-1.596, -2.054, 0.462); force (-2.005, 0.149, -0.428)
C5: at (-0.595, -1.263, 1.198); force (-0.294, -0.451, 0.279)
O6: at (0.523, -1.617, 1.392); force (2.068, -0.863, 0.092)
O7: at (-1.031, -0.105, 1.631); force (-2.095, 1.490, 0.146)
C8: at (-0.128, 0.799, 2.253); force (1.984, -0.873, -0.553)
C9: at (0.708, 1.495, 1.222); force (-1.454, 0.508, 0.320)
C10: at (1.885, 1.240, 0.619); force (0.921, 0.581, -0.670)
C11: at (2.106, 2.300, -0.378); force (-3.781, -0.500, 2.050)
C12: at (0.902, 3.036, -0.295); force (3.225, -0.033, -1.200)
O13: at (0.085, 2.612, 0.653); force (0.322, -1.072, 0.700)
H14: at (-0.440, 0.437, -1.017); force (-0.893, -0.499, -0.566)
H15: at (-2.238, 0.475, -1.081); force (0.532, -0.296, -0.374)
H16: at (-1.293, 0.330, -2.584); force (-0.060, -0.183, -0.184)
H17: at (0.942, -1.759, -1.064); force (-0.023, 0.051, -0.126)
H18: at (0.456, -2.006, -2.760); force (0.100, -0.239, 0.009)
H19: at (0.389, -3.343, -1.549); force (-0.045, -0.166, -0.270)
H20: at (-1.465, -3.129, 0.639); force (0.123, 0.377, -0.011)
H21: at (-2.674, -1.781, 0.732); force (1.557, -0.259, -0.250)
H22: at (0.564, 0.210, 2.873); force (-0.327, 0.280, 0.029)
H23: at (-0.699, 1.487, 2.842); force (-0.380, 0.232, 0.133)
H24: at (2.531, 0.398, 0.860); force (-0.222, 0.353, -0.083)
H25: at (2.913, 2.400, -1.033); force (0.824, 0.288, -0.766)
H26: at (0.669, 3.950, -0.809); force (-0.372, 0.028, -0.004)

**N#Cc1ccc([C@H]2C(=O)N[C@@H]2S)cc1**

Energy above the relaxed shape: 0.515 eV

N1: at (-3.756, 3.950, 0.315); force (0.016, -0.017, -0.003)
C2: at (-2.983, 3.099, 0.178); force (-0.014, 0.013, 0.001)
C3: at (-2.027, 2.042, 0.011); force (-0.012, 0.005, 0.007)
C4: at (-2.248, 0.804, 0.618); force (-0.037, 0.017, 0.014)
C5: at (-1.320, -0.211, 0.457); force (0.021, -0.041, 0.005)
C6: at (-0.165, -0.006, -0.301); force (0.019, 0.029, -0.006)
C7: at (0.824, -1.122, -0.451); force (0.016, 0.113, -0.029)
C8: at (2.291, -0.752, -0.747); force (0.021, 0.029, 0.024)
O9: at (2.867, -0.146, -1.608); force (0.009, 0.007, -0.039)
N10: at (2.712, -1.381, 0.393); force (-0.058, 0.185, 0.013)
C11: at (1.386, -1.763, 0.853); force (0.205, -0.547, -0.738)
S12: at (1.133, -3.561, 1.026); force (-1.821, 2.093, 6.758)
C13: at (0.047, 1.231, -0.907); force (-0.005, 0.002, 0.007)
C14: at (-0.880, 2.253, -0.753); force (0.019, 0.007, -0.019)
H15: at (-3.141, 0.647, 1.206); force (0.006, 0.000, -0.003)
H16: at (-1.492, -1.174, 0.922); force (-0.007, 0.008, 0.001)
H17: at (0.458, -1.883, -1.142); force (0.002, 0.028, 0.013)
H18: at (3.624, -1.507, 0.799); force (0.016, -0.001, 0.007)
H19: at (1.069, -1.245, 1.758); force (-0.050, -0.389, 0.081)
H20: at (1.419, -3.930, -0.056); force (1.654, -1.547, -6.090)
H21: at (0.938, 1.390, -1.498); force (0.004, 0.003, -0.005)
H22: at (-0.717, 3.214, -1.220); force (-0.002, 0.003, 0.003)

**FC(F)(F)C/N=C/[SiH3]**

Energy above the relaxed shape: 0.604 eV

F1: at (-0.783, 1.079, -3.232); force (-0.584, -1.134, 0.670)
C2: at (-0.842, 0.207, -2.179); force (1.313, -0.188, -0.576)
F3: at (-2.015, 0.379, -1.535); force (1.015, -0.222, -0.738)
F4: at (-0.765, -1.086, -2.635); force (-0.590, 1.746, 0.195)
C5: at (0.384, 0.503, -1.284); force (-0.296, 2.468, -1.970)
N6: at (0.274, -0.308, -0.196); force (0.817, -2.356, 4.007)
C7: at (0.335, 0.153, 1.014); force (-0.201, 0.438, -0.747)
Si8: at (0.327, -0.908, 2.631); force (0.881, 1.471, -1.168)
H9: at (1.374, 0.391, -1.876); force (-1.812, -0.090, 0.883)
H10: at (0.260, 1.566, -0.964); force (0.310, -0.172, -0.563)
H11: at (0.384, 1.275, 1.159); force (0.127, -0.672, -0.224)
H12: at (-0.793, -0.443, 3.415); force (-0.402, 0.096, 0.435)
H13: at (1.631, -0.575, 3.318); force (-0.570, -0.296, -0.197)
H14: at (0.190, -2.247, 2.182); force (-0.008, -1.090, -0.007)

**O=C(CO)OC(=O)CCF**

Energy above the relaxed shape: 1.498 eV

O1: at (-0.750, 1.604, -0.202); force (-1.095, -2.555, 2.033)
C2: at (-1.051, 0.733, 0.641); force (1.296, 3.146, -1.078)
C3: at (-2.371, 0.671, 1.362); force (1.110, -0.703, 0.995)
O4: at (-3.256, 1.611, 0.914); force (-3.651, -3.346, 4.340)
O5: at (-0.154, -0.128, 1.191); force (1.032, -0.251, -0.912)
C6: at (1.083, -0.289, 0.525); force (5.416, -0.533, 6.218)
O7: at (2.183, -0.448, 1.275); force (-6.709, 0.891, -4.117)
C8: at (1.111, -0.279, -0.919); force (-0.758, -1.821, -1.196)
C9: at (2.196, -1.154, -1.432); force (0.936, -2.613, -0.407)
F10: at (1.881, -2.547, -1.146); force (0.095, 1.518, -0.124)
H11: at (-2.166, 0.715, 2.475); force (-0.186, 0.135, -1.163)
H12: at (-2.710, -0.323, 1.154); force (-0.593, -0.782, 0.079)
H13: at (-2.831, 2.102, 0.342); force (3.237, 4.215, -4.691)
H14: at (1.366, 0.687, -1.237); force (-0.116, 1.612, -0.530)
H15: at (0.141, -0.615, -1.342); force (0.573, 0.514, 0.177)
H16: at (3.163, -0.990, -0.929); force (-0.533, 0.148, -0.379)
H17: at (2.288, -1.156, -2.538); force (-0.056, 0.426, 0.755)